# Reaction enthalpies from bond strengths (computed, gas phase, 298.15 K, bond dissociation enthalpies in kcal/mol, ±0.5 kcal/mol)

CC(=O)Nc1cncnc1 + O (water) -> Oc1cncnc1 + CC(N)=O (acetamide): ΔH 5.6 kcal/mol
  broken: C-N in CC(=O)Nc1cncnc1 109.7, O-H in O (water) 118.6
  formed: C-O in Oc1cncnc1 111.1, N-H in CC(N)=O (acetamide) 111.6

C(=CC1CCc2nccnc21)c1ccccc1 + ClCl (chlorine) -> Cl (hydrogen chloride) + Clc1cccc(C=CC2CCc3nccnc32)c1: ΔH -29.6 kcal/mol
  broken: H-C in C(=CC1CCc2nccnc21)c1ccccc1 112.5, Cl-Cl in ClCl (chlorine) 57.8
  formed: H-Cl in Cl (hydrogen chloride) 103.0, C-Cl in Clc1cccc(C=CC2CCc3nccnc32)c1 96.9

O=C(O)CC(O)CCl + CCl (chloromethane) -> C (methane) + O=C(O)C(Cl)C(O)CCl: ΔH 0.2 kcal/mol
  broken: H-C in O=C(O)CC(O)CCl 95.7, C-Cl in CCl (chloromethane) 83.6
  formed: H-C in C (methane) 104.7, C-Cl in O=C(O)C(Cl)C(O)CCl 74.4

CCC(C)CCl + Br (hydrogen bromide) -> CBr (bromomethane) + CCCCCl: ΔH 6.6 kcal/mol
  broken: C-C in CCC(C)CCl 87.5, Br-H in Br (hydrogen bromide) 87.2
  formed: C-Br in CBr (bromomethane) 70.2, C-H in CCCCCl 97.9